Relaxed molecules: calculated positions (Å); atoms in the order of the SMILES, hydrogens last

# O=CN(CB(O)O)CB(O)O

atom  x (Å)   y (Å)   z (Å)
O1    0.904   2.515   -0.605
C2    -0.099  1.809   -0.647
N3    -0.183  0.575   -0.126
C4    0.994   -0.010  0.537
B5    2.173   -0.376  -0.471
O6    2.629   -1.658  -0.479
O7    2.722   0.548   -1.291
C8    -1.339  -0.281  -0.355
B9    -2.107  -0.685  0.982
O10   -2.982  -1.723  1.027
O11   -1.946  0.020   2.127
H12   -1.032  2.148   -1.116
H13   0.659   -0.885  1.090
H14   1.367   0.719   1.262
H15   3.361   -1.764  -1.091
H16   2.313   1.418   -1.152
H17   -2.037  0.262   -0.998
H18   -1.028  -1.161  -0.926
H19   -3.048  -2.211  0.208
H20   -1.322  0.740   2.024

# NC[C@@H]1CC[C@H]([N+](=O)[O-])CC1

atom  x (Å)   y (Å)   z (Å)
N1    -0.502  0.106   -3.226
C2    -0.513  -0.831  -2.104
C3    -0.576  -0.089  -0.777
C4    0.666   0.767   -0.549
C5    0.588   1.520   0.773
C6    0.382   0.572   1.945
N7    1.663   -0.211  2.183
O8    2.702   0.430   2.200
O9    1.589   -1.415  2.370
C10   -0.799  -0.357  1.730
C11   -0.759  -1.066  0.379
H12   -0.300  -0.379  -4.090
H13   -1.417  0.525   -3.338
H14   0.414   -1.407  -2.138
H15   -1.339  -1.551  -2.148
H16   -1.448  0.579   -0.806
H17   1.548   0.117   -0.549
H18   0.791   1.465   -1.374
H19   -0.270  2.197   0.759
H20   1.479   2.122   0.942
H21   0.273   1.133   2.874
H22   -1.691  0.274   1.780
H23   -0.865  -1.077  2.543
H24   0.063   -1.787  0.374
H25   -1.681  -1.636  0.247

# O=CC(C=O)/C=C/Cl

atom  x (Å)   y (Å)   z (Å)
O1    2.238   0.805   1.121
C2    1.087   0.460   1.204
C3    0.374   -0.364  0.141
C4    1.370   -0.805  -0.915
O5    1.243   -0.563  -2.088
C6    -0.770  0.422   -0.422
C7    -2.027  0.195   -0.058
Cl8   -3.352  1.116   -0.656
H9    0.460   0.749   2.064
H10   -0.005  -1.261  0.647
H11   2.234   -1.371  -0.536
H12   -0.535  1.205   -1.131
H13   -2.318  -0.587  0.628

# COCC/C=C/OC(F)(F)F

atom  x (Å)   y (Å)   z (Å)
C1    2.251   0.806   -2.660
O2    1.704   1.008   -1.378
C3    0.306   1.176   -1.428
C4    -0.203  1.332   -0.008
C5    0.056   0.112   0.818
C6    -0.921  -0.569  1.396
O7    -0.624  -1.708  2.138
C8    -1.677  -2.329  2.691
F9    -1.235  -3.381  3.350
F10   -2.562  -2.740  1.777
F11   -2.342  -1.543  3.542
H12   2.019   1.644   -3.323
H13   1.870   -0.114  -3.111
H14   3.328   0.730   -2.544
H15   0.056   2.063   -2.023
H16   -0.161  0.305   -1.905
H17   -1.272  1.547   -0.036
H18   0.296   2.196   0.435
H19   1.077   -0.229  0.923
H20   -1.967  -0.304  1.346